**Vibrations (calculated, isolated molecules, harmonic)**

**CC(=O)O[C@H](Cc1cccs1)N=O, C8H9NO3S**

Harmonic vibrations (cm^-1): 19, 43, 47, 76, 103, 112, 134, 186, 233, 283, 315, 361, 415, 448, 516, 575, 591, 613, 642, 696, 711, 762, 789, 826, 848, 863, 873, 916, 957, 1009, 1051, 1069, 1072, 1100, 1159, 1188, 1217, 1245, 1258, 1298, 1357, 1379, 1399, 1413, 1476, 1480, 1484, 1486, 1580, 1614, 1822, 3052, 3067, 3083, 3112, 3142, 3185, 3206, 3226, 3255
Zero-point energy: 102.1 kcal/mol
Entropy at 298.15 K (vibrations below 60 cm^-1 counted as 60): 482.3 J/(mol K)
Rotational constants (GHz): 1.257, 0.454, 0.377

**CC[C@H]1CCC[C@]1(O[C@H]1CN[C@H]1NC)[C@H](F)Nc1c[nH]cn1, C15H26FN5O**

Harmonic vibrations (cm^-1): 29, 35, 36, 40, 46, 66, 80, 84, 98, 118, 127, 143, 162, 182, 213, 222, 224, 237, 257, 270, 296, 320, 341, 368, 414, 419, 482, 491, 507, 541, 572, 591, 622, 649, 655, 678, 689, 712, 733, 751, 778, 793, 800, 810, 825, 839, 875, 892, 906, 924, 930, 940, 948, 979, 984, 996, 1002, 1016, 1037, 1045, 1050, 1082, 1091, 1092, 1110, 1125, 1144, 1147, 1158, 1164, 1183, 1188, 1205, 1216, 1237, 1243, 1260, 1262, 1267, 1278, 1280, 1290, 1294, 1316, 1326, 1332, 1334, 1348, 1349, 1353, 1372, 1378, 1386, 1403, 1410, 1416, 1419, 1453, 1482, 1488, 1493, 1495, 1497, 1502, 1508, 1509, 1513, 1514, 1518, 1533, 1556, 1635, 3008, 3032, 3034, 3041, 3049, 3053, 3056, 3062, 3069, 3078, 3078, 3095, 3098, 3109, 3111, 3114, 3116, 3120, 3121, 3125, 3267, 3284, 3509, 3543, 3590, 3688
Zero-point energy: 262.3 kcal/mol
Entropy at 298.15 K (vibrations below 60 cm^-1 counted as 60): 658.3 J/(mol K)
Rotational constants (GHz): 0.332, 0.221, 0.170

**CC[C@H]1CCC[C@]1(O[C@@H]1CN[C@H]1NC)[C@@H](F)Nc1c[nH]cn1, C15H26FN5O**

Harmonic vibrations (cm^-1): 3, 24, 40, 44, 54, 65, 82, 87, 103, 122, 133, 155, 162, 171, 211, 225, 238, 261, 263, 291, 292, 323, 331, 374, 397, 429, 460, 481, 488, 528, 554, 585, 619, 637, 644, 660, 672, 699, 725, 729, 752, 790, 828, 828, 836, 862, 870, 874, 886, 932, 939, 945, 947, 953, 980, 999, 1012, 1023, 1035, 1056, 1069, 1075, 1088, 1093, 1108, 1115, 1140, 1148, 1153, 1158, 1169, 1190, 1214, 1223, 1233, 1244, 1254, 1263, 1264, 1267, 1281, 1288, 1297, 1302, 1322, 1331, 1339, 1348, 1352, 1355, 1365, 1373, 1391, 1402, 1404, 1415, 1453, 1464, 1481, 1492, 1496, 1501, 1504, 1506, 1508, 1509, 1517, 1518, 1521, 1534, 1557, 1640, 2990, 3003, 3032, 3047, 3052, 3054, 3054, 3066, 3067, 3068, 3085, 3091, 3096, 3110, 3111, 3117, 3118, 3127, 3128, 3134, 3267, 3292, 3494, 3562, 3612, 3687
Zero-point energy: 262.2 kcal/mol
Entropy at 298.15 K (vibrations below 60 cm^-1 counted as 60): 657.1 J/(mol K)
Rotational constants (GHz): 0.356, 0.204, 0.158

**C[Si](C)(C)c1ncncc1S, C7H12N2SSi**

Harmonic vibrations (cm^-1): 31, 81, 121, 126, 134, 154, 159, 168, 176, 196, 208, 226, 270, 324, 387, 421, 455, 520, 632, 676, 684, 704, 710, 750, 776, 790, 794, 869, 871, 876, 926, 947, 993, 1064, 1140, 1174, 1213, 1257, 1289, 1292, 1299, 1417, 1451, 1453, 1456, 1460, 1466, 1469, 1477, 1535, 1591, 2707, 3029, 3029, 3035, 3107, 3111, 3118, 3121, 3125, 3131, 3152, 3191
Zero-point energy: 110.8 kcal/mol
Entropy at 298.15 K (vibrations below 60 cm^-1 counted as 60): 485.6 J/(mol K)
Rotational constants (GHz): 1.109, 0.725, 0.510